## Electron affinities of radicals (computed, isolated molecules, 298.15 K, ±1.8 kJ/mol)

| radical | anion | electron affinity (kJ/mol) |
| --- | --- | --- |
| O=C[CH]SCO | O=C[CH-]SCO | 220.6 |